**Conformers (computed, gas phase, atoms numbered as in the SMILES, hydrogens last, machine-learned potential, ±0.1 kcal/mol)**

**COC/C=C(\C)C(F)(F)F**

conformer: shape | ΔE (kcal/mol)
- 1: C1-O2-C3-C4 72°; O2-C3-C4-C5 -121°; C4-C5-C7-F8 -119° | 0.00
- 2: C1-O2-C3-C4 -175°; O2-C3-C4-C5 -138°; C4-C5-C7-F8 -120° | 0.08
- 3: C1-O2-C3-C4 -66°; O2-C3-C4-C5 -63°; C4-C5-C7-F8 0° | 0.59
- 4: C1-O2-C3-C4 178°; O2-C3-C4-C5 75°; C4-C5-C7-F8 123° | 0.62

**COC/C=C(/C)CC(C)=O**

- 1: C1-O2-C3-C4 68°; O2-C3-C4-C5 53°; C4-C5-C7-C8 -89°; C5-C7-C8-C9 157° | 0.00
- 2: C1-O2-C3-C4 -178°; O2-C3-C4-C5 -107°; C4-C5-C7-C8 99°; C5-C7-C8-C9 -87° | 0.90
- 3: C1-O2-C3-C4 -173°; O2-C3-C4-C5 88°; C4-C5-C7-C8 -63°; C5-C7-C8-C9 -52° | 1.15
- 4: C1-O2-C3-C4 71°; O2-C3-C4-C5 -122°; C4-C5-C7-C8 -101°; C5-C7-C8-C9 84° | 1.48
- 5: C1-O2-C3-C4 -176°; O2-C3-C4-C5 -128°; C4-C5-C7-C8 -100°; C5-C7-C8-C9 85° | 1.69

**COC/C=C(\C)CC(C)=O**

- 1: C1-O2-C3-C4 -72°; O2-C3-C4-C5 110°; C4-C5-C7-C8 106°; C5-C7-C8-C9 176° | 0.00
- 2: C1-O2-C3-C4 -177°; O2-C3-C4-C5 -131°; C4-C5-C7-C8 -108°; C5-C7-C8-C9 83° | 0.13
- 3: C1-O2-C3-C4 175°; O2-C3-C4-C5 125°; C4-C5-C7-C8 113°; C5-C7-C8-C9 -58° | 0.34
- 4: C1-O2-C3-C4 -177°; O2-C3-C4-C5 -131°; C4-C5-C7-C8 110°; C5-C7-C8-C9 -81° | 0.43
- 5: C1-O2-C3-C4 176°; O2-C3-C4-C5 132°; C4-C5-C7-C8 -110°; C5-C7-C8-C9 -178° | 0.65

**COC/C=C(/C)CN**

- 1: C1-O2-C3-C4 67°; O2-C3-C4-C5 64°; C4-C5-C7-N8 -95°; C5-C7-N8-H20 -169° | 0.00
- 2: C1-O2-C3-C4 72°; O2-C3-C4-C5 -116°; C4-C5-C7-N8 -108°; C5-C7-N8-H20 67° | 0.37
- 3: C1-O2-C3-C4 70°; O2-C3-C4-C5 -120°; C4-C5-C7-N8 107°; C5-C7-N8-H20 -54° | 0.60
- 4: C1-O2-C3-C4 -177°; O2-C3-C4-C5 -128°; C4-C5-C7-N8 112°; C5-C7-N8-H20 175° | 0.68
- 5: C1-O2-C3-C4 -176°; O2-C3-C4-C5 -121°; C4-C5-C7-N8 -103°; C5-C7-N8-H20 -62° | 0.95

**COC/C=C(/C)F**

- 1: C1-O2-C3-C4 72°; O2-C3-C4-C5 -117° | 0.00
- 2: C1-O2-C3-C4 -179°; O2-C3-C4-C5 -129° | 0.36
- 3: C1-O2-C3-C4 -73°; O2-C3-C4-C5 -113° | 1.55
- 4: C1-O2-C3-C4 -67°; O2-C3-C4-C5 -26° | 3.42
- 5: C1-O2-C3-C4 180°; O2-C3-C4-C5 -2° | 4.35

**COC/C=C(/C)c1ccc(C(F)(F)F)cc1**

- 1: C1-O2-C3-C4 178°; O2-C3-C4-C5 100°; C4-C5-C7-C8 132°; C9-C10-C11-F12 -59° | 0.00
- 2: C1-O2-C3-C4 -72°; O2-C3-C4-C5 121°; C4-C5-C7-C8 -120°; C9-C10-C11-F12 -96° | 0.75
- 3: C1-O2-C3-C4 -72°; O2-C3-C4-C5 122°; C4-C5-C7-C8 61°; C9-C10-C11-F12 -126° | 0.76
- 4: C1-O2-C3-C4 72°; O2-C3-C4-C5 -118°; C4-C5-C7-C8 -62°; C9-C10-C11-F12 -4° | 0.78
- 5: C1-O2-C3-C4 178°; O2-C3-C4-C5 129°; C4-C5-C7-C8 -97°; C9-C10-C11-F12 26° | 1.33